# Calculated acidities (isolated molecules, 298.15 K, ±2 kJ/mol)

## CC(=O)NC1CC(N(C)C)CO1

| ion formed | atom | deprotonation enthalpy (kJ/mol) |
| --- | --- | --- |
| CC(=O)[N-]C1CC(N(C)C)CO1 | N | 1481 |
| [CH2-]C(=O)NC1CC(N(C)C)CO1 | C | 1559 |

## CC(C)CC(=O)Nc1cccc(N(C)C)c1

| ion formed | atom | deprotonation enthalpy (kJ/mol) |
| --- | --- | --- |
| CC(C)CC(=O)[N-]c1cccc(N(C)C)c1 | N | 1461 |
| CC(C)[CH-]C(=O)Nc1cccc(N(C)C)c1 | C | 1535 |

## COC(=O)c1nc(S(C)(=O)=O)co1

| ion formed | atom | deprotonation enthalpy (kJ/mol) |
| --- | --- | --- |
| [CH2-]S(=O)(=O)c1coc(C(=O)OC)n1 | C | 1494 |

## O=C1CC(CO)CCN1C1CC1

| ion formed | atom | deprotonation enthalpy (kJ/mol) |
| --- | --- | --- |
| O=C1CC(C[O-])CCN1C1CC1 | O | 1534 |
| O=C1[CH-]C(CO)CCN1C1CC1 | C | 1540 |